Electron affinities of radicals (calculated, gas phase, 298.15 K, from a machine-learned potential, ±0.5 kcal/mol)

radical	anion	electron affinity (kcal/mol)
CC(C)(C)CC([O])[Si](C)(C)C	CC(C)(C)CC([O-])[Si](C)(C)C	39.8